Computed positions (Å), displacements from the relaxed shape (Å), forces (eV/Å, ±0.009) and work on the way back, half of force times distance (eV), distorted molecules. Atoms in the order of the SMILES, hydrogens last

# CS(=O)(=O)[C@@H](F)CCF

atom x y z dx dy dz Fx Fy Fz work
C1 0.166 2.578 0.690 -0.026 -0.030 0.003 -0.592 2.003 -1.504 0.025
S2 0.406 1.320 -0.505 -0.055 -0.058 0.042 4.367 2.101 -3.676 0.258
O3 -0.370 1.605 -1.675 0.055 -0.025 -0.034 -0.802 -0.039 0.365 0.028
O4 1.869 1.145 -0.801 0.000 -0.084 -0.033 -3.169 0.275 1.563 0.037
C5 -0.103 -0.132 0.211 -0.032 0.002 -0.068 0.670 1.328 7.459 0.263
F6 -1.367 0.093 0.837 -0.021 0.018 0.072 0.662 -0.353 -1.043 0.048
C7 -0.043 -1.221 -0.635 0.017 0.062 0.063 -2.360 -4.267 -4.119 0.282
C8 -0.502 -2.550 -0.057 -0.054 0.024 -0.041 2.729 1.440 3.116 0.120
F9 0.478 -2.834 1.038 0.002 0.026 0.057 -1.324 0.203 -1.364 0.038
H10 -0.885 2.702 0.980 -0.019 0.059 0.057 0.369 -0.290 -0.179 0.017
H11 0.790 2.359 1.488 -0.004 -0.014 -0.072 1.000 -0.416 1.722 0.061
H12 0.543 3.563 0.233 0.023 0.017 -0.009 -0.566 -1.644 0.353 0.022
H13 0.621 -0.277 1.154 0.023 0.021 0.032 -1.334 0.264 -1.992 0.044
H14 -0.747 -1.048 -1.489 0.013 0.018 0.016 0.452 0.052 0.359 -0.006
H15 0.906 -1.378 -1.097 -0.034 -0.007 0.026 0.869 0.272 -0.040 0.016
H16 -1.424 -2.497 0.447 0.002 0.000 -0.009 -1.143 0.159 0.434 0.003
H17 -0.446 -3.393 -0.661 -0.001 0.010 0.058 0.171 -1.087 -1.453 0.048

Sum of the work: 1.304 eV. Energy above the relaxed shape: 1.311 eV

# C=C(F)/C=C\c1ccc([N+](=O)[O-])cc1

atom x y z dx dy dz Fx Fy Fz work
C1 -1.349 -2.952 -2.561 0.108 -0.049 0.174 -13.956 4.548 8.051 0.165
C2 -1.192 -1.922 -1.636 -0.113 0.183 0.100 8.043 -7.067 -9.095 1.556
F3 0.265 -1.736 -1.676 0.057 -0.013 -0.012 -2.218 1.012 1.201 0.077
C4 -1.997 -1.632 -0.703 -0.050 0.004 -0.031 -3.878 4.321 4.783 -0.031
C5 -1.625 -0.629 0.153 0.076 0.123 -0.158 -3.966 -2.015 5.509 0.710
C6 -0.377 0.006 0.559 0.149 -0.099 0.022 -3.397 -0.844 -5.233 0.269
C7 0.226 0.724 -0.511 0.131 -0.089 -0.016 -12.257 -10.804 -4.570 0.285
C8 1.046 1.477 -0.180 -0.120 -0.177 0.054 15.825 17.822 -0.546 2.541
C9 1.540 1.984 1.085 -0.070 0.205 0.012 -2.445 -6.159 -0.554 0.549
N10 2.886 2.649 1.355 0.142 -0.017 0.000 -10.334 -6.386 9.773 0.679
O11 3.075 2.863 2.508 -0.063 0.132 -0.002 1.694 -0.615 3.825 0.098
O12 3.234 3.212 0.519 0.008 -0.075 0.101 7.687 8.299 -14.128 0.994
C13 0.888 1.090 1.949 -0.122 -0.015 -0.176 11.070 6.877 8.166 1.445
C14 -0.053 0.276 1.804 0.015 -0.004 -0.043 -5.931 -5.446 2.276 0.083
H15 -0.738 -3.167 -3.162 0.011 0.060 0.318 8.704 -3.372 -8.429 1.393
H16 -2.642 -3.196 -2.820 -0.159 0.030 -0.022 4.293 0.388 0.804 0.344
H17 -3.010 -2.053 -0.897 -0.095 0.067 -0.227 0.777 0.628 0.943 0.123
H18 -2.431 -0.610 1.095 0.052 0.035 0.040 1.867 0.432 -2.404 -0.008
H19 -0.263 0.640 -1.537 0.006 -0.077 -0.030 1.205 0.017 1.514 0.020
H20 1.542 2.322 -1.123 -0.112 0.112 -0.103 -1.296 -2.643 2.313 0.195
H21 1.558 1.074 3.126 0.175 -0.163 -0.002 -2.411 0.262 -3.179 0.229
H22 -0.591 -0.256 2.648 -0.033 -0.010 -0.007 0.926 0.745 -1.020 0.015

Sum of the work: 11.731 eV. Energy above the relaxed shape: 11.507 eV